## Proton affinities of CC(C)C1CNCC1F (computed, isolated molecules, 298.15 K, machine-learned potential, ±0.5 kcal/mol)

{"ion_formed": "CC(C)C1C[NH2+]CC1F", "atom": "N", "proton_affinity_kcal_per_mol": 225.0}